Calculated reaction enthalpies from bond strengths (isolated molecules, 298.15 K, bond dissociation enthalpies in kcal/mol, machine-learned potential, ±0.6 kcal/mol)

CC(=O)CCOC1CCC(C(N)=O)S1 + O -> CC(=O)CCOC1CCC(C(=O)O)S1 + N: ΔH 5.7 kcal/mol
  broken: C-N in CC(=O)CCOC1CCC(C(N)=O)S1 102.7, O-H in O 118.6
  formed: C-O in CC(=O)CCOC1CCC(C(=O)O)S1 108.4, N-H in N 107.2